Computed deprotonation enthalpy by substituent (isolated molecules, 298.15 K, from a machine-learned potential, ±2 kJ/mol):

substituent	molecule	product	deprotonation enthalpy (kJ/mol)
mercapto	NCN1CC(S)CC1=O	NCN1CC(S)[CH-]C1=O	1507.2
methylsulfonyl	CS(=O)(=O)C1CC(=O)N(CN)C1	CS(=O)(=O)C1[CH-]C(=O)N(CN)C1	1465.2
amino	NCN1CC(N)CC1=O	NCN1CC(N)[CH-]C1=O	1533.8
carboxy	NCN1CC(C(=O)O)CC1=O	NCN1CC(C(=O)O)[CH-]C1=O	1508.6
benzyl	NCN1CC(Cc2ccccc2)CC1=O	NCN1CC(Cc2ccccc2)[CH-]C1=O	1538.9
fluoro	NCN1CC(F)CC1=O	NCN1CC(F)[CH-]C1=O	1510.4
dimethylamino	CN(C)C1CC(=O)N(CN)C1	CN(C)C1[CH-]C(=O)N(CN)C1	1542.2
trifluoromethyl	NCN1CC(C(F)(F)F)CC1=O	NCN1CC(C(F)(F)F)[CH-]C1=O	1508.7
cyclopropyl	NCN1CC(C2CC2)CC1=O	NCN1CC(C2CC2)[CH-]C1=O	1546.2
ethyl	CCC1CC(=O)N(CN)C1	CCC1[CH-]C(=O)N(CN)C1	1548.0
methoxy	COC1CC(=O)N(CN)C1	COC1[CH-]C(=O)N(CN)C1	1517.1
isopropyl	CC(C)C1CC(=O)N(CN)C1	CC(C)C1[CH-]C(=O)N(CN)C1	1547.1
methylthio	CSC1CC(=O)N(CN)C1	CSC1[CH-]C(=O)N(CN)C1	1517.3
H	NCN1CCCC1=O	NCN1CC[CH-]C1=O	1557.1
acetamido	CC(=O)NC1CC(=O)N(CN)C1	CC(=O)NC1[CH-]C(=O)N(CN)C1	1509.8
tert-butyl	CC(C)(C)C1CC(=O)N(CN)C1	CC(C)(C)C1[CH-]C(=O)N(CN)C1	1543.6
methyl	CC1CC(=O)N(CN)C1	CC1[CH-]C(=O)N(CN)C1	1550.2
aminomethyl	NCC1CC(=O)N(CN)C1	NCC1[CH-]C(=O)N(CN)C1	1545.5
nitro	NCN1CC([N+](=O)[O-])CC1=O	NCN1CC([N+](=O)[O-])[CH-]C1=O	1480.0
acetyl	CC(=O)C1CC(=O)N(CN)C1	CC(=O)C1[CH-]C(=O)N(CN)C1	1521.3